One bond to hydrogen stretched or pressed: computed positions (Å) and forces (eV/Å, ±0.009); atoms in the order of the SMILES, hydrogens last

molecule	bond	relaxed length (Å)	length (Å)	force on H, away from its neighbour (eV/Å)	energy above the relaxed shape (eV)
CC(=O)[C@H]1CCC=C[C@H]1CO	C6–H18	1.09	1.00	3.71	0.15
C=C[C@H](C=O)O/C=C/CC(C)=O	C8–H19	1.09	1.00	3.92	0.16

CC(=O)[C@H]1CCC=C[C@H]1CO

Positions:
C1 -1.95 0.64 -2.06
C2 -1.37 -0.37 -1.12
O3 -1.47 -1.56 -1.32
C4 -0.63 0.17 0.09
C5 -0.66 -0.82 1.26
C6 -0.09 -0.16 2.51
C7 1.18 0.59 2.22
C8 1.58 0.89 0.98
C9 0.82 0.55 -0.27
C10 1.58 -0.53 -1.05
O11 1.15 -0.63 -2.40
H12 -2.75 1.19 -1.55
H13 -2.35 0.15 -2.94
H14 -1.19 1.37 -2.35
H15 -1.13 1.09 0.40
H16 -1.67 -1.16 1.43
H17 -0.07 -1.70 1.00
H18 0.08 -0.85 3.22
H19 -0.82 0.53 2.94
H20 1.79 0.89 3.06
H21 2.52 1.42 0.85
H22 0.81 1.43 -0.91
H23 1.50 -1.49 -0.54
H24 2.64 -0.26 -1.07
H25 0.48 -1.32 -2.45

Forces:
C1 0.01 0.01 0.03
C2 -0.01 -0.02 -0.01
O3 0.01 0.02 0.00
C4 -0.03 -0.01 0.01
C5 0.00 0.03 -0.07
C6 -0.61 2.45 -2.44
C7 0.00 0.06 -0.11
C8 -0.01 -0.01 0.06
C9 0.02 0.01 -0.02
C10 -0.01 -0.01 0.00
O11 0.00 -0.01 0.01
H12 0.00 0.00 0.00
H13 -0.01 -0.01 -0.02
H14 0.01 0.01 0.00
H15 0.01 -0.01 0.00
H16 -0.01 0.00 0.00
H17 0.00 0.01 0.01
H18 0.64 -2.57 2.60
H19 -0.01 0.05 -0.06
H20 0.01 0.00 0.01
H21 0.01 0.00 -0.01
H22 0.00 -0.01 0.01
H23 0.00 0.01 0.00
H24 0.00 0.00 0.00
H25 0.01 0.01 0.00

C=C[C@H](C=O)O/C=C/CC(C)=O

Positions:
C1 3.94 -0.83 0.33
C2 2.97 -1.47 -0.30
C3 1.60 -0.91 -0.55
C4 1.43 -0.77 -2.06
O5 1.08 -1.68 -2.76
O6 1.50 0.36 0.06
C7 0.26 0.93 0.05
C8 -0.87 0.43 -0.45
C9 -2.17 1.18 -0.35
C10 -3.12 0.42 0.55
C11 -2.98 0.66 2.03
O12 -3.93 -0.36 0.09
H13 4.91 -1.30 0.47
H14 3.80 0.16 0.73
H15 3.12 -2.47 -0.70
H16 0.83 -1.59 -0.17
H17 1.71 0.22 -2.46
H18 0.30 1.90 0.52
H19 -0.91 -0.47 -0.88
H20 -2.63 1.26 -1.33
H21 -1.99 2.18 0.04
H22 -1.93 0.63 2.32
H23 -3.36 1.66 2.26
H24 -3.56 -0.07 2.59

Forces:
C1 -0.02 -0.02 -0.02
C2 0.01 0.00 0.00
C3 0.01 0.02 -0.02
C4 0.00 0.00 0.03
O5 0.00 0.00 -0.01
O6 0.01 -0.02 -0.01
C7 -0.04 0.12 0.05
C8 0.17 3.36 1.65
C9 0.01 0.08 0.04
C10 0.05 0.03 0.00
C11 -0.02 0.00 0.02
O12 -0.04 -0.03 -0.01
H13 0.01 0.00 0.01
H14 0.00 0.01 0.00
H15 0.00 0.01 0.01
H16 -0.02 0.00 0.00
H17 0.00 0.00 0.00
H18 0.01 -0.01 0.00
H19 -0.13 -3.52 -1.71
H20 0.00 0.00 0.00
H21 -0.01 -0.01 0.00
H22 0.01 0.00 0.00
H23 0.01 -0.01 0.00
H24 0.00 0.01 -0.01